Proton affinities (computed, gas phase, 298.15 K, ±3 kJ/mol)

**CC(C)(C)c1cccc(C(=O)NCC#N)c1**

ion formed	atom	proton affinity (kJ/mol)
CC(C)(C)c1cccc(C(=[OH+])NCC#N)c1	O	879

**CC(C)(C)c1cccc(C(=O)NCC(=O)O)c1**

ion formed	atom	proton affinity (kJ/mol)
CC(C)(C)c1cccc(C(=[OH+])NCC(=O)O)c1	O	915

**CC(C)(C)c1cccc(C(=O)NCC(F)(F)F)c1**

ion formed	atom	proton affinity (kJ/mol)
CC(C)(C)c1cccc(C(=[OH+])NCC(F)(F)F)c1	O	891

**CC(C)(C)c1cccc(C(=O)NCC2CC2)c1**

ion formed	atom	proton affinity (kJ/mol)
CC(C)(C)c1cccc(C(=[OH+])NCC2CC2)c1	O	934

**CC(C)(C)c1cccc(C(=O)NCC=O)c1**

ion formed	atom	proton affinity (kJ/mol)
CC(C)(C)c1cccc(C(=[OH+])NCC=O)c1	O	914

**CC(C)(C)c1cccc(C(=O)NCCN)c1**

ion formed	atom	proton affinity (kJ/mol)
CC(C)(C)c1cccc(C(=[OH+])NCCN)c1	O	982
CC(C)(C)c1cccc(C(=O)NCC[NH3+])c1	N	981

**CC(C)(C)c1cccc(C(=O)NCCl)c1**

ion formed	atom	proton affinity (kJ/mol)
CC(C)(C)c1cccc(C(=[OH+])NCCl)c1	O	892

**CC(C)(C)c1cccc(C(=O)NCF)c1**

ion formed	atom	proton affinity (kJ/mol)
CC(C)(C)c1cccc(C(=[OH+])NCF)c1	O	887

**CC(C)CNC(=O)c1cccc(C#N)c1**

ion formed	atom	proton affinity (kJ/mol)
CC(C)CNC(=[OH+])c1cccc(C#N)c1	O	885
CC(C)CNC(=O)c1cccc(C#[NH+])c1	N	815

**CC(C)CNC(=O)c1cccc(C(C)(C)C)c1**

ion formed	atom	proton affinity (kJ/mol)
CC(C)CNC(=[OH+])c1cccc(C(C)(C)C)c1	O	932

**CC(C)CNC(=O)c1cccc(C(F)(F)F)c1**

ion formed	atom	proton affinity (kJ/mol)
CC(C)CNC(=[OH+])c1cccc(C(F)(F)F)c1	O	896

**CC(C)CNC(=O)c1cccc(C2CC2)c1**

ion formed	atom	proton affinity (kJ/mol)
CC(C)CNC(=[OH+])c1cccc(C2CC2)c1	O	931